Calculated reaction thermochemistry (isolated molecules, 298.15 K, ±3 kJ/mol):

| reaction | type | ΔH (kJ/mol) | ΔG (kJ/mol) |
| --- | --- | --- | --- |
| O=[N+]([O-])C1CCCC1CO = O=CC1CCCC1[N+](=O)[O-] + hydrogen, [H][H] | loss of hydrogen from the alcohol | 81 | 42 |
| O=[N+]([O-])C1CCCC1CO + methane, C = CC1CCCC1[N+](=O)[O-] + methanol, CO | exchange of groups with methane | 29 | 18 |
| CNC(=O)C(N)N + methane, C = N-methylacetamide, CNC(C)=O + NCN | exchange of groups with methane | 34 | 23 |
| CNC(=O)C(N)N + chlorine, ClCl = CNC(=O)C(N)(N)Cl + hydrogen chloride, Cl | chlorination of a saturated carbon | -141 | -138 |
| CC(C)(N)CC(=O)O + methanol, CO = COC(=O)CC(C)(C)N + water, O | esterification with methanol | -16 | -13 |
| CC(C)(N)CC(=O)O + chlorine, ClCl = CC(N)(CCl)CC(=O)O + hydrogen chloride, Cl | chlorination of a saturated carbon | -119 | -117 |
| CSc1cnc(C#N)cn1 + hydrogen peroxide, OO = CS(=O)c1cnc(C#N)cn1 + water, O | oxidation of the sulfur atom with hydrogen peroxide | -189 | -184 |
| CSc1cnc(C#N)cn1 + chlorine, ClCl = CSc1cnc(C#N)c(Cl)n1 + hydrogen chloride, Cl | chlorination of the aromatic ring | -119 | -116 |
| C#CC=CP + hydrogen bromide, Br = C#CC(Br)CP | addition of hydrogen bromide to the C=C bond | -52 | -7 |
| C#CC=CP + methane, C = propyne, C#CC + C=CP | exchange of groups with methane | 27 | 23 |
| COC(=O)n1ccc(=O)cc1 + water, O = methanol, CO + O=C(O)n1ccc(=O)cc1 | hydrolysis of the C(=O)-O bond | 22 | 18 |
| COC(=O)n1ccc(=O)cc1 + chlorine, ClCl = COC(=O)n1ccc(=O)cc1Cl + hydrogen chloride, Cl | chlorination of the aromatic ring | -74 | -72 |
| COc1cc(C(N)=O)on1 + nitric acid, O[N+](=O)[O-] = COc1noc(C(N)=O)c1[N+](=O)[O-] + water, O | nitration of the aromatic ring with nitric acid | -73 | -65 |
| COc1cc(C(N)=O)on1 + methane, C = COc1cc(C)on1 + formamide, NC=O | exchange of groups with methane | 22 | 12 |
| COCCSCC1CO1 + methane, C = CCOC + CSCC1CO1 | exchange of groups with methane | 10 | -1 |
| COCCSCC1CO1 + water, O = COCCSCC(O)CO | opening of the epoxide with water | -98 | -51 |